Geometry and vibrations of CP(C)/C(=N\O)c1[nH]c(C(=O)Oc2ccccc2)nc1Cl, C13H13ClN3O3P, computed (gas phase, Å, at the energy minimum)

Harmonic vibrations (cm^-1): 17, 19, 31, 43, 62, 70, 93, 115, 141, 144, 164, 183, 207, 221, 243, 250, 265, 276, 282, 307, 361, 366, 394, 417, 424, 445, 502, 515, 560, 586, 594, 622, 635, 643, 675, 692, 699, 715, 722, 757, 786, 824, 840, 849, 863, 881, 914, 927, 929, 978, 982, 1003, 1015, 1022, 1031, 1045, 1097, 1145, 1170, 1173, 1188, 1239, 1253, 1301, 1319, 1325, 1336, 1350, 1370, 1432, 1463, 1469, 1476, 1478, 1488, 1492, 1512, 1532, 1585, 1623, 1644, 1650, 1776, 3038, 3041, 3118, 3122, 3160, 3172, 3189, 3198, 3208, 3216, 3225, 3634, 3834
Zero-point energy: 156.4 kcal/mol
Entropy at 298.15 K (vibrations below 60 cm^-1 counted as 60): 626.4 J/(mol K)
Rotational constants (GHz): 0.643, 0.104, 0.097

34
CP(C)/C(=N\O)c1[nH]c(C(=O)Oc2ccccc2)nc1Cl C13H13ClN3O3P
H 5.257 -1.420 -0.219
H 3.599 -3.314 1.864
H -0.123 -1.090 1.291
C 1.839 1.244 0.514
C -1.494 0.443 -0.450
C -5.119 2.679 -2.246
Cl 3.218 2.249 0.553
O 2.601 -1.716 4.152
H 4.133 -0.076 -0.384
H -3.420 3.420 -1.130
H 5.349 -3.062 1.743
N 0.380 -0.304 0.914
N 1.809 -1.023 3.236
C -3.130 1.423 -1.821
C -4.895 0.433 -3.084
N 0.746 1.570 -0.215
H -3.039 -0.563 -2.622
H -6.627 1.663 -3.386
C -3.854 2.595 -1.676
C 4.439 -2.739 2.250
H 1.999 -1.841 4.890
H 4.544 -2.921 3.313
H -5.297 -0.407 -3.631
O -1.838 1.426 -1.292
H 3.517 -1.743 -0.301
O -2.190 -0.480 -0.107
C 4.272 -1.052 0.071
C -0.122 0.610 0.050
C -5.642 1.598 -2.947
P 4.278 -0.937 1.908
C 1.653 0.075 1.231
H -5.692 3.588 -2.140
C 2.475 -0.665 2.194
C -3.626 0.337 -2.523